Calculated conformers (gas phase, atoms numbered as in the SMILES, hydrogens last, ±0.004 eV)

CC[C@@](C)(CO)[C@@](OC)(c1ccc(C)cc1[N+](=O)[O-])S(N)(=O)=O:

| conformer | shape | energy above the lowest (eV) |
| --- | --- | --- |
| 1 | C1-C2-C3-C4 -60°; C2-C3-C5-O6 45°; C3-C5-O6-H34 109°; C2-C3-C7-O8 -171°; C3-C7-O8-C9 -163°; hydrogen bond O6-H···O18 1.92 Å | 0.000 |
| 2 | C1-C2-C3-C4 39°; C2-C3-C5-O6 -168°; C3-C5-O6-H34 50°; C2-C3-C7-O8 -56°; C3-C7-O8-C9 -170°; hydrogen bond N21-H···O6 1.92 Å | 0.078 |
| 3 | C1-C2-C3-C4 33°; C2-C3-C5-O6 -54°; C3-C5-O6-H34 -171°; C2-C3-C7-O8 -47°; C3-C7-O8-C9 -42° | 0.094 |
| 4 | C1-C2-C3-C4 52°; C2-C3-C5-O6 42°; C3-C5-O6-H34 53°; C2-C3-C7-O8 69°; C3-C7-O8-C9 -169°; hydrogen bond O6-H···O23 1.80 Å | 0.177 |
| 5 | C1-C2-C3-C4 -35°; C2-C3-C5-O6 -160°; C3-C5-O6-H34 176°; C2-C3-C7-O8 75°; C3-C7-O8-C9 -45° | 0.242 |

CC[C@@](C)(CO)[C@](OC)(c1ccc(C)cc1[N+](=O)[O-])S(N)(=O)=O:

| conformer | shape | energy above the lowest (eV) |
| --- | --- | --- |
| 1 | C1-C2-C3-C4 -69°; C2-C3-C5-O6 47°; C3-C5-O6-H34 44°; C2-C3-C7-O8 -67°; C3-C7-O8-C9 175°; hydrogen bond O6-H···O8 1.89 Å; hydrogen bond N21-H···O18 1.98 Å | 0.000 |
| 2 | C1-C2-C3-C4 -56°; C2-C3-C5-O6 48°; C3-C5-O6-H34 74°; C2-C3-C7-O8 -45°; C3-C7-O8-C9 94°; hydrogen bond O6-H···O18 2.03 Å | 0.066 |
| 3 | C1-C2-C3-C4 47°; C2-C3-C5-O6 -63°; C3-C5-O6-H34 -162°; C2-C3-C7-O8 55°; C3-C7-O8-C9 176°; hydrogen bond N21-H···O19 2.00 Å | 0.176 |
| 4 | C1-C2-C3-C4 -157°; C2-C3-C5-O6 -162°; C3-C5-O6-H34 -101°; C2-C3-C7-O8 69°; C3-C7-O8-C9 101°; hydrogen bond O6-H···O22 1.97 Å; hydrogen bond N21-H···O6 2.28 Å | 0.184 |
| 5 | C1-C2-C3-C4 -47°; C2-C3-C5-O6 58°; C3-C5-O6-H34 87°; C2-C3-C7-O8 80°; C3-C7-O8-C9 100° | 0.255 |